# Tautomers (calculated, gas phase, 298.15 K, machine-learned potential, ±0.6 kcal/mol)

{"tautomer_a": "COC(=O)C1C=NC(C(C)(C)C)=N1", "tautomer_b": "COC(=O)c1c[nH]c(C(C)(C)C)n1", "delta_h_a_to_b_kcal_per_mol": -19.1, "delta_g_a_to_b_kcal_per_mol": -18.9}
{"tautomer_a": "COC(O)=C1C=NC(C(C)(C)C)=N1", "tautomer_b": "COC(=O)c1c[nH]c(C(C)(C)C)n1", "delta_h_a_to_b_kcal_per_mol": -22.8, "delta_g_a_to_b_kcal_per_mol": -22.9}
{"tautomer_a": "COC(=O)c1cnc(C(C)(C)C)[nH]1", "tautomer_b": "COC(=O)c1c[nH]c(C(C)(C)C)n1", "delta_h_a_to_b_kcal_per_mol": 3.1, "delta_g_a_to_b_kcal_per_mol": 3.0}
{"tautomer_a": "COC(=O)c1cnc(C(F)(F)F)[nH]1", "tautomer_b": "COC(=O)c1c[nH]c(C(F)(F)F)n1", "delta_h_a_to_b_kcal_per_mol": 2.3, "delta_g_a_to_b_kcal_per_mol": 2.3}
{"tautomer_a": "COC(O)=C1C=NC(C(F)(F)F)=N1", "tautomer_b": "COC(=O)c1c[nH]c(C(F)(F)F)n1", "delta_h_a_to_b_kcal_per_mol": -21.5, "delta_g_a_to_b_kcal_per_mol": -21.8}
{"tautomer_a": "COC(=O)C1C=NC(C(F)(F)F)=N1", "tautomer_b": "COC(=O)c1c[nH]c(C(F)(F)F)n1", "delta_h_a_to_b_kcal_per_mol": -22.4, "delta_g_a_to_b_kcal_per_mol": -22.3}